Distorted molecules, calculated forces (eV/Å, ±0.009) and positions (Å). Atoms in the order of the SMILES, hydrogens last

**CC(=O)[C@H]1C[C@H]1S**

Energy above the relaxed shape: 4.816 eV

atom	Fx (eV/Å)	Fy (eV/Å)	Fz (eV/Å)	x (Å)	y (Å)	z (Å)
C1	13.261	-8.363	-9.662	1.200	1.724	0.826
C2	-4.201	-1.168	8.997	0.568	0.961	-0.308
O3	1.811	0.959	-7.648	0.645	1.054	-1.432
C4	-1.820	-2.071	3.858	-0.509	0.077	0.324
C5	-1.559	0.891	4.135	-1.665	-0.641	-0.512
C6	1.021	0.606	1.015	-0.632	-1.510	0.019
S7	0.279	-6.206	5.550	0.587	-2.157	-1.140
H8	-2.633	2.530	-1.328	1.981	0.849	1.407
H9	-2.662	-1.301	1.941	2.148	2.347	0.197
H10	-6.134	7.437	7.885	0.817	2.286	1.392
H11	0.528	-0.390	-4.138	-0.709	0.264	1.606
H12	1.398	0.221	-0.165	-2.702	-0.712	-0.070
H13	0.438	0.286	-2.951	-1.734	-0.197	-1.425
H14	0.661	1.205	-2.733	-0.859	-2.136	1.007
H15	-0.389	5.364	-4.753	0.595	-1.334	-1.967

**O=C(/C=C(/O)OC(F)(F)F)CCc1ccccc1**

Energy above the relaxed shape: 8.082 eV

atom	Fx (eV/Å)	Fy (eV/Å)	Fz (eV/Å)	x (Å)	y (Å)	z (Å)
O1	-3.903	0.200	2.935	3.267	0.592	-0.804
C2	8.048	-4.013	-3.752	2.172	0.728	0.015
C3	-5.786	1.351	3.473	1.536	1.889	-0.233
C4	5.295	3.985	-7.744	0.333	2.260	0.436
O5	0.547	1.786	-2.429	-0.329	3.388	0.135
O6	-4.381	-5.286	6.371	-0.150	1.695	1.386
C7	-0.190	1.233	1.341	-1.556	1.575	1.562
F8	1.180	-3.467	-0.233	-1.875	0.675	2.434
F9	-0.183	4.299	0.721	-1.995	2.595	2.193
F10	0.353	-1.074	-1.667	-2.259	1.491	0.486
C11	-3.565	5.151	5.685	2.096	-0.465	0.959
C12	0.837	-4.157	-5.458	1.563	-1.671	0.453
C13	-1.927	0.434	0.682	0.283	-1.634	-0.365
C14	-0.147	-1.066	3.873	-0.902	-1.853	0.260
C15	4.457	0.430	-5.708	-2.181	-1.737	-0.287
C16	9.536	0.819	5.271	-2.206	-1.530	-1.675
C17	-20.151	0.889	-10.711	-0.883	-1.017	-2.273
C18	23.000	-2.773	10.321	0.085	-1.293	-1.742
H19	0.967	1.320	-1.615	1.907	2.545	-0.923
H20	-0.718	-1.651	2.339	0.018	3.867	-0.710
H21	0.146	-0.305	-1.072	2.950	-0.489	1.654
H22	1.979	-0.716	-1.881	1.234	-0.110	1.822
H23	-0.718	0.257	0.498	2.349	-2.019	-0.305
H24	0.134	0.321	1.403	1.474	-2.589	1.007
H25	0.086	0.549	-0.886	-0.876	-2.195	1.331
H26	-4.374	-1.210	2.936	-3.014	-1.984	0.145
H27	-8.071	2.023	-4.524	-2.985	-1.255	-2.074
H28	-0.012	0.862	0.675	-0.929	-0.960	-3.378
H29	-2.440	-0.187	-0.845	1.218	-1.104	-2.051

**CC(=S)Oc1ccccc1**

Energy above the relaxed shape: 1.550 eV

atom	Fx (eV/Å)	Fy (eV/Å)	Fz (eV/Å)	x (Å)	y (Å)	z (Å)
C1	-2.367	0.118	-1.012	-2.883	-1.819	0.232
C2	2.097	2.396	0.779	-1.561	-1.435	-0.244
S3	-0.665	-0.388	0.094	-0.590	-1.992	-1.417
O4	-1.839	-1.548	-0.798	-1.132	-0.310	0.535
C5	1.694	-0.986	2.672	0.003	0.338	0.155
C6	-4.303	-4.712	1.278	1.182	-0.029	0.943
C7	2.225	3.894	-1.894	2.372	0.439	0.767
C8	2.962	-1.799	0.585	2.423	1.591	-0.110
C9	-5.012	2.910	-2.892	1.401	1.954	-0.847
C10	4.511	1.020	-0.037	0.019	1.366	-0.678
H11	0.018	-0.249	0.085	-3.164	-2.755	-0.234
H12	0.303	0.131	0.174	-2.984	-1.901	1.306
H13	1.425	-0.766	0.562	-3.694	-1.083	-0.127
H14	-0.105	1.613	-1.094	1.058	-0.958	1.618
H15	0.301	-0.579	0.749	3.302	0.146	1.179
H16	0.004	0.409	0.148	3.408	1.968	-0.343
H17	0.279	-2.150	1.771	1.428	2.870	-1.608
H18	-1.526	0.686	-1.169	-0.816	1.732	-1.154

**C#C[C@H](C=C)C[C@H](C=C)CN**

Energy above the relaxed shape: 5.488 eV

atom	Fx (eV/Å)	Fy (eV/Å)	Fz (eV/Å)	x (Å)	y (Å)	z (Å)
C1	2.743	-7.106	1.710	-3.166	2.681	-0.900
C2	-8.698	13.528	-2.546	-2.555	1.473	-0.677
C3	6.715	-5.527	-7.482	-1.713	0.585	-0.221
C4	0.669	5.579	3.859	-2.036	-0.295	0.785
C5	-2.317	-7.219	0.076	-2.343	-1.491	0.797
C6	-0.166	1.297	2.213	-0.205	1.047	-0.293
C7	2.079	4.593	1.407	0.851	-0.038	0.013
C8	-9.293	1.123	-11.648	2.250	0.704	0.344
C9	8.202	-0.972	10.440	2.990	0.575	1.260
C10	-2.819	-4.021	-0.263	1.023	-0.961	-1.050
N11	6.480	2.397	-1.226	1.841	-2.122	-0.891
H12	1.279	-1.031	-0.263	-4.028	3.387	-0.939
H13	-0.466	0.728	1.275	-1.626	-0.130	-1.194
H14	-0.212	-0.596	1.587	-2.016	0.351	1.643
H15	0.210	0.374	0.659	-2.654	-2.059	1.656
H16	0.398	0.308	-0.772	-2.489	-2.133	-0.054
H17	1.068	-0.118	-1.078	-0.276	1.744	0.600
H18	-0.689	-0.476	0.957	0.064	1.606	-1.232
H19	-0.727	-1.159	2.533	0.560	-0.586	0.826
H20	0.285	-0.426	0.692	2.466	1.342	-0.547
H21	-0.624	0.123	-0.634	3.988	1.021	1.413
H22	-0.303	-0.686	0.143	2.730	0.060	2.166
H23	0.646	0.756	-1.911	1.178	-0.508	-1.968
H24	-0.091	0.794	-0.607	0.046	-1.494	-1.103
H25	-3.081	-1.434	-0.926	2.899	-1.719	-0.674
H26	-1.287	-0.830	1.804	1.763	-2.719	-0.129

**CSSCBr**

Energy above the relaxed shape: 0.970 eV

atom	Fx (eV/Å)	Fy (eV/Å)	Fz (eV/Å)	x (Å)	y (Å)	z (Å)
C1	5.171	-5.932	-2.553	1.675	-0.504	0.304
S2	-1.105	-0.466	0.577	0.295	-1.545	0.319
S3	-1.208	0.586	-0.979	-0.799	-0.698	-1.109
C4	3.799	-2.579	4.578	-1.869	0.567	-0.322
Br5	0.135	0.234	0.008	-0.889	2.150	0.253
H6	-0.887	5.074	1.690	1.593	0.407	0.628
H7	-1.386	0.904	-0.745	2.470	-1.051	0.960
H8	-1.305	0.466	1.763	2.224	-0.566	-0.734
H9	-3.336	1.201	-3.020	-2.566	0.914	-0.922
H10	0.124	0.512	-1.320	-2.242	0.131	0.650

**CC(=O)Oc1ccc(-c2ccc(C)cc2)[nH]1**

Energy above the relaxed shape: 9.473 eV

atom	Fx (eV/Å)	Fy (eV/Å)	Fz (eV/Å)	x (Å)	y (Å)	z (Å)
C1	-3.591	5.877	-1.228	-3.021	2.198	-4.202
C2	-2.037	3.504	4.886	-2.229	1.600	-3.226
O3	4.523	-4.842	-0.645	-1.455	0.781	-3.380
O4	0.455	-0.846	0.510	-2.511	2.185	-1.955
C5	0.297	2.191	-2.838	-1.978	1.739	-0.702
C6	-3.165	-1.287	0.083	-1.982	2.392	0.505
C7	-1.798	4.959	4.186	-1.303	1.476	1.337
C8	12.267	-7.612	24.323	-0.653	0.709	0.507
C9	2.016	-5.200	3.341	0.493	-0.165	0.864
C10	-5.111	2.561	6.377	1.496	-0.819	-0.046
C11	3.573	-3.305	0.412	2.364	-1.698	0.448
C12	-0.802	-0.185	2.026	2.481	-2.162	1.777
C13	-0.457	0.072	-12.908	3.537	-3.146	2.332
C14	-0.295	3.004	-9.360	1.513	-1.769	2.778
C15	-0.702	3.164	-2.816	0.547	-0.862	2.351
N16	-5.497	-0.868	-32.608	-0.971	0.861	-0.520
H17	1.729	-0.841	-1.200	-4.114	2.303	-3.807
H18	-0.501	-0.053	-0.106	-2.825	1.781	-5.177
H19	0.016	-3.381	0.011	-2.828	3.444	-4.236
H20	-0.276	1.325	0.536	-2.886	2.869	0.775
H21	0.477	-0.721	0.273	-1.221	1.742	2.373
H22	0.548	1.438	-5.207	1.457	-0.411	-0.928
H23	-0.611	0.605	0.899	3.089	-2.152	-0.288
H24	-0.282	-0.572	0.003	3.188	-4.135	2.081
H25	-1.518	0.076	1.916	4.488	-3.078	1.627
H26	1.839	0.833	9.343	3.695	-3.135	3.234
H27	0.609	-1.820	6.612	1.615	-1.963	3.701
H28	0.298	-0.659	-0.490	-0.126	-0.361	3.075
H29	-2.004	2.582	3.668	-0.522	0.232	-1.483

**COP(OC)OCN**

Energy above the relaxed shape: 1.052 eV

atom	Fx (eV/Å)	Fy (eV/Å)	Fz (eV/Å)	x (Å)	y (Å)	z (Å)
C1	0.726	-4.044	2.917	-1.969	-0.833	-1.202
O2	1.585	2.125	0.726	-0.969	0.006	-0.856
P3	1.847	0.228	-0.871	-0.742	0.382	0.730
O4	0.176	-3.033	0.985	0.295	1.660	0.396
C5	-1.549	1.432	1.127	-0.285	2.823	-0.017
O6	-2.715	0.535	1.190	0.380	-0.720	1.156
C7	2.400	4.595	-1.622	1.578	-0.962	0.512
N8	0.994	1.165	-2.739	2.168	-2.160	0.824
H9	-1.226	0.372	1.003	-2.822	-0.753	-0.590
H10	-0.574	1.104	-0.647	-1.611	-1.908	-1.025
H11	-0.728	0.506	-3.667	-2.273	-0.705	-2.146
H12	-0.208	0.003	-0.825	-0.534	2.814	-1.053
H13	0.531	0.097	-0.653	-1.211	3.014	0.593
H14	0.208	0.462	-0.101	0.410	3.614	0.203
H15	-0.716	-1.243	-0.272	2.268	-0.092	0.807
H16	0.132	-0.807	0.739	1.432	-0.775	-0.583
H17	-1.507	-2.998	-0.642	1.574	-2.816	0.481
H18	0.626	-0.500	3.352	2.385	-2.258	1.737

**CC#CC/C(O)=N/C**

Energy above the relaxed shape: 1.316 eV

atom	Fx (eV/Å)	Fy (eV/Å)	Fz (eV/Å)	x (Å)	y (Å)	z (Å)
C1	-0.132	-2.907	-0.316	-2.130	-1.146	-2.662
C2	-2.443	-0.404	-1.896	-0.905	-0.900	-1.876
C3	0.534	0.409	0.147	0.098	-0.663	-1.288
C4	-0.691	0.469	1.138	1.231	-0.315	-0.500
C5	-5.104	1.660	-5.117	0.842	0.356	0.816
O6	2.927	-0.093	2.697	-0.356	1.159	0.755
N7	4.693	0.343	7.320	1.476	0.226	1.796
C8	-5.339	1.046	-6.009	1.241	1.031	3.088
H9	-0.712	0.872	0.549	-2.933	-0.511	-2.404
H10	0.889	1.851	-0.073	-2.541	-2.229	-2.494
H11	0.580	0.167	0.544	-2.047	-1.084	-3.761
H12	0.580	0.276	-0.349	1.893	0.339	-1.024
H13	1.174	-0.869	0.304	1.686	-1.221	-0.219
H14	-1.512	-0.607	-2.804	-0.748	0.960	-0.042
H15	0.900	-0.087	-0.050	1.334	2.098	2.889
H16	1.334	-0.451	0.642	0.104	1.024	3.185
H17	2.325	-1.675	3.274	1.730	0.689	3.871